**Conformers, computed (gas phase, atoms numbered as in the SMILES, hydrogens last, machine-learned potential, ±0.4 kJ/mol)**

**Nc1ccc(/C=C\C=C/c2ccc(N)cc2)cc1**

conformer	shape	energy above the lowest (kJ/mol)
1	H19-N1-C2-C3 -27°; C4-C5-C6-C7 -149°; C6-C7-C8-C9 -166°; C8-C9-C10-C11 33°; C12-C13-N14-H29 156°	0.0
2	H19-N1-C2-C3 -26°; C4-C5-C6-C7 -34°; C6-C7-C8-C9 168°; C8-C9-C10-C11 -34°; C12-C13-N14-H29 28°	0.1
3	H19-N1-C2-C3 28°; C4-C5-C6-C7 -33°; C6-C7-C8-C9 167°; C8-C9-C10-C11 149°; C12-C13-N14-H29 -156°	0.1
4	H19-N1-C2-C3 -154°; C4-C5-C6-C7 -27°; C6-C7-C8-C9 -38°; C8-C9-C10-C11 -29°; C12-C13-N14-H29 31°	11.1

**C[C@H](CC1CC1)C(N)=O**

conformer	shape	energy above the lowest (kJ/mol)
1	C1-C2-C3-C4 178°; C2-C3-C4-C5 -150°; C1-C2-C7-N8 -120°; C2-C7-N8-H21 -9°	0.0
2	C1-C2-C3-C4 -180°; C2-C3-C4-C5 -149°; C1-C2-C7-N8 -125°; C2-C7-N8-H21 -173°	0.1
3	C1-C2-C3-C4 64°; C2-C3-C4-C5 149°; C1-C2-C7-N8 -128°; C2-C7-N8-H21 178°	4.0
4	C1-C2-C3-C4 -60°; C2-C3-C4-C5 161°; C1-C2-C7-N8 -150°; C2-C7-N8-H21 1°	6.1
5	C1-C2-C3-C4 -62°; C2-C3-C4-C5 -155°; C1-C2-C7-N8 -163°; C2-C7-N8-H21 173°	6.5

**COC(=O)c1cc(C(=O)O)nnn1**

conformer	shape	energy above the lowest (kJ/mol)
1	C1-O2-C3-O4 0°; O2-C3-C5-C6 180°; C6-C7-C8-O9 0°; C7-C8-O10-H18 0°; hydrogen bond O10-H···N11 2.02 Å	0.0
2	C1-O2-C3-O4 0°; O2-C3-C5-C6 -3°; C6-C7-C8-O9 0°; C7-C8-O10-H18 0°; hydrogen bond O10-H···N11 2.03 Å	4.9
3	C1-O2-C3-O4 0°; O2-C3-C5-C6 -180°; C6-C7-C8-O9 -1°; C7-C8-O10-H18 180°	10.7
4	C1-O2-C3-O4 0°; O2-C3-C5-C6 -1°; C6-C7-C8-O9 0°; C7-C8-O10-H18 180°	16.3

**COc1cccc(/C=C/Cc2ccccc2)c1**

conformer	shape	energy above the lowest (kJ/mol)
1	C1-O2-C3-C4 -180°; C6-C7-C8-C9 169°; C8-C9-C10-C11 -120°; C9-C10-C11-C12 52°	0.0
2	C1-O2-C3-C4 -1°; C6-C7-C8-C9 -12°; C8-C9-C10-C11 -2°; C9-C10-C11-C12 92°	0.9
3	C1-O2-C3-C4 -1°; C6-C7-C8-C9 172°; C8-C9-C10-C11 1°; C9-C10-C11-C12 -94°	1.2
4	C1-O2-C3-C4 0°; C6-C7-C8-C9 16°; C8-C9-C10-C11 -115°; C9-C10-C11-C12 71°	1.6
5	C1-O2-C3-C4 -1°; C6-C7-C8-C9 -25°; C8-C9-C10-C11 -126°; C9-C10-C11-C12 -118°	1.8

**C=C(C)[C@H](CO)CC(F)(F)F**

conformer	shape	energy above the lowest (kJ/mol)
1	C1-C2-C4-C5 -102°; C2-C4-C5-O6 60°; C4-C5-O6-H20 -45°; C2-C4-C7-C8 -68°; C4-C7-C8-F9 -54°	0.0
2	C1-C2-C4-C5 -103°; C2-C4-C5-O6 59°; C4-C5-O6-H20 -46°; C2-C4-C7-C8 -166°; C4-C7-C8-F9 -69°	3.3
3	C1-C2-C4-C5 53°; C2-C4-C5-O6 54°; C4-C5-O6-H20 -62°; C2-C4-C7-C8 -69°; C4-C7-C8-F9 64°	4.8
4	C1-C2-C4-C5 64°; C2-C4-C5-O6 175°; C4-C5-O6-H20 -70°; C2-C4-C7-C8 -76°; C4-C7-C8-F9 179°	5.8
5	C1-C2-C4-C5 29°; C2-C4-C5-O6 -76°; C4-C5-O6-H20 -88°; C2-C4-C7-C8 -171°; C4-C7-C8-F9 50°	7.2

**C#Cc1cccc(C(=O)OCC(C)(C)C)c1**

conformer	shape	energy above the lowest (kJ/mol)
1	C6-C7-C8-O9 -1°; C7-C8-O10-C11 180°; C8-O10-C11-C12 -179°; O10-C11-C12-C13 180°	0.0
2	C6-C7-C8-O9 179°; C7-C8-O10-C11 180°; C8-O10-C11-C12 -179°; O10-C11-C12-C13 -61°	0.8
3	C6-C7-C8-O9 0°; C7-C8-O10-C11 -178°; C8-O10-C11-C12 105°; O10-C11-C12-C13 -61°	1.4
4	C6-C7-C8-O9 179°; C7-C8-O10-C11 -180°; C8-O10-C11-C12 104°; O10-C11-C12-C13 60°	2.1
5	C6-C7-C8-O9 177°; C7-C8-O10-C11 179°; C8-O10-C11-C12 -106°; O10-C11-C12-C13 -177°	2.1